Distorted molecules: computed positions (Å), relaxed positions (Å), forces (eV/Å, ±0.009) and work on the way back, half of force times distance (eV); atoms in the order of the SMILES, hydrogens last

C[Si](C)(C)/C=N/C(=O)CC#N

atom x y z x0 y0 z0 Fx Fy Fz work
C1 -2.429 1.405 -1.020 -2.449 1.415 -1.009 0.270 0.565 1.352 0.008
Si2 -0.659 0.887 -0.862 -0.662 0.904 -0.864 0.034 0.881 -0.853 0.008
C3 -0.086 -0.026 -2.373 -0.083 -0.043 -2.352 0.714 -0.459 0.492 0.010
C4 0.422 2.384 -0.544 0.423 2.376 -0.508 -0.156 -0.284 2.121 0.039
C5 -0.547 -0.234 0.600 -0.512 -0.239 0.639 0.177 -0.271 1.590 0.035
N6 0.069 -1.352 0.532 0.092 -1.365 0.542 0.140 -0.422 -0.085 0.004
C7 0.194 -2.164 1.665 0.209 -2.180 1.672 -0.410 -0.766 0.343 0.004
O8 -0.730 -2.702 2.246 -0.717 -2.707 2.234 0.627 0.564 -0.497 0.006
C9 1.649 -2.484 2.028 1.656 -2.465 2.060 -0.225 0.839 2.071 0.040
C10 2.488 -1.285 2.024 2.493 -1.270 2.005 0.650 0.973 -0.566 0.014
N11 3.132 -0.318 1.932 3.130 -0.306 1.960 -0.638 -0.919 0.242 -0.001
H12 -2.788 1.913 -0.109 -2.793 1.918 -0.105 0.265 -0.088 -0.213 -0.001
H13 -3.069 0.572 -1.140 -3.095 0.554 -1.183 -0.694 -0.939 -0.371 0.025
H14 -2.566 2.093 -1.820 -2.581 2.106 -1.842 -0.133 0.487 -0.786 0.013
H15 -0.134 0.588 -3.266 -0.136 0.577 -3.249 -0.014 0.020 -0.106 -0.001
H16 -0.664 -0.933 -2.503 -0.695 -0.930 -2.513 -0.309 -0.094 -0.195 0.006
H17 0.949 -0.387 -2.225 0.949 -0.369 -2.223 -0.355 0.364 -0.132 0.003
H18 0.080 2.938 0.391 0.087 2.914 0.380 0.316 -0.609 -1.145 0.015
H19 0.413 3.070 -1.360 0.410 3.076 -1.345 0.032 0.477 -0.624 -0.003
H20 1.451 2.059 -0.329 1.456 2.067 -0.342 -0.208 0.163 -0.211 0.002
H21 -0.902 0.056 1.619 -0.902 0.063 1.621 -0.048 0.097 -0.610 0.000
H22 1.703 -2.910 3.058 1.666 -2.891 3.060 -0.378 0.252 -0.778 0.009
H23 2.072 -3.202 1.385 2.053 -3.204 1.361 0.345 -0.831 -1.042 0.010

Sum of the work: 0.243 eV. Energy above the relaxed shape: 0.242 eV

CC(=O)C(=O)CC(=O)P(C)C

atom x y z x0 y0 z0 Fx Fy Fz work
C1 -0.307 -3.103 1.536 -0.307 -3.103 1.536 -0.027 0.023 0.006 0.000
C2 -0.234 -2.014 0.516 -0.234 -2.014 0.516 -0.042 -0.268 0.209 0.000
O3 -1.170 -1.322 0.178 -1.170 -1.322 0.178 0.024 -0.024 0.017 0.000
C4 1.127 -1.785 -0.159 1.127 -1.785 -0.159 -0.907 -0.643 0.661 0.000
O5 2.001 -2.612 -0.059 2.001 -2.612 -0.059 0.083 0.294 -0.196 0.000
C6 1.145 -0.517 -0.915 1.246 -0.510 -0.954 4.412 0.442 -1.434 0.252
C7 0.968 0.678 -0.044 0.968 0.678 -0.044 -0.705 0.206 0.462 0.000
O8 1.218 0.594 1.142 1.218 0.594 1.142 0.154 0.068 0.063 0.000
P9 0.388 2.254 -0.817 0.388 2.254 -0.817 0.110 0.124 -0.086 0.000
C10 -0.323 3.024 0.680 -0.323 3.024 0.680 -0.013 -0.014 0.028 0.000
C11 -1.130 1.644 -1.660 -1.130 1.644 -1.660 0.010 -0.015 -0.010 0.000
H12 0.073 -4.032 1.115 0.073 -4.032 1.115 0.000 -0.005 -0.002 0.000
H13 0.343 -2.846 2.372 0.343 -2.846 2.372 0.006 0.002 0.001 0.000
H14 -1.330 -3.216 1.875 -1.330 -3.216 1.875 -0.031 -0.025 0.024 0.000
H15 0.550 -0.527 -1.793 0.550 -0.527 -1.793 -0.889 -0.067 -0.601 0.000
H16 2.263 -0.431 -1.339 2.263 -0.431 -1.339 -2.192 -0.074 0.838 0.000
H17 -1.046 2.369 1.164 -1.046 2.369 1.164 0.008 0.008 -0.003 0.000
H18 0.479 3.241 1.382 0.479 3.241 1.382 0.000 -0.001 -0.006 0.000
H19 -0.802 3.960 0.398 -0.802 3.960 0.398 0.011 -0.017 0.001 0.000
H20 -1.742 2.515 -1.894 -1.742 2.515 -1.894 0.011 -0.006 0.004 0.000
H21 -1.700 0.955 -1.040 -1.700 0.955 -1.040 -0.018 -0.012 0.006 0.000
H22 -0.874 1.163 -2.602 -0.874 1.163 -2.602 -0.001 0.006 0.017 0.000

Sum of the work: 0.252 eV. Energy above the relaxed shape: 0.276 eV

C=C(C)CCP(C)C

atom x y z x0 y0 z0 Fx Fy Fz work
C1 1.114 0.810 2.412 1.029 0.876 2.367 -9.579 0.248 -2.404 0.469
C2 1.444 0.343 1.276 1.639 0.242 1.365 10.530 -0.202 4.061 1.218
C3 3.104 0.131 1.337 3.131 0.081 1.324 -0.413 -2.524 0.118 0.057
C4 0.937 -0.296 0.236 0.911 -0.367 0.195 -6.822 -2.033 -3.557 0.234
C5 -0.651 -0.034 0.163 -0.604 -0.236 0.206 2.902 -12.031 1.079 1.307
P6 -1.335 -1.094 -1.302 -1.391 -1.064 -1.241 -0.724 1.352 3.376 0.144
C7 -3.100 -0.568 -0.867 -3.134 -0.589 -0.912 -1.088 -2.031 -1.091 0.064
C8 -0.959 0.182 -2.440 -1.006 0.172 -2.547 -5.413 0.109 -4.218 0.352
H9 -0.071 0.996 2.347 -0.044 0.995 2.404 2.270 -0.258 1.284 0.067
H10 1.605 1.245 3.118 1.601 1.295 3.183 3.200 2.201 3.974 0.178
H11 3.595 0.558 2.244 3.604 0.542 2.189 -0.648 -0.283 -0.700 0.019
H12 3.406 -1.043 1.291 3.402 -0.976 1.302 -1.006 2.497 0.360 0.088
H13 3.608 0.493 0.463 3.542 0.535 0.421 0.142 0.618 -0.599 0.021
H14 1.071 -1.360 0.135 1.181 -1.427 0.139 0.287 -0.490 0.678 0.034
H15 1.366 0.061 -0.612 1.316 0.080 -0.719 1.253 1.234 -2.860 0.133
H16 -0.908 0.859 0.271 -0.903 0.817 0.230 -2.336 7.598 0.311 -0.172
H17 -1.030 -0.671 1.125 -1.010 -0.710 1.103 0.589 1.670 -1.963 -0.005
H18 -3.150 0.484 -0.777 -3.235 0.482 -0.727 0.098 1.169 0.360 0.004
H19 -3.600 -1.061 0.027 -3.502 -1.134 -0.043 1.057 0.468 -1.066 0.072
H20 -3.745 -0.804 -1.760 -3.753 -0.860 -1.765 0.428 0.039 0.782 -0.005
H21 -1.690 -0.091 -3.472 -1.562 -0.076 -3.451 2.122 0.739 2.513 0.168
H22 -0.028 0.241 -2.803 0.055 0.141 -2.792 3.649 -0.435 -1.248 0.166
H23 -1.232 1.208 -2.271 -1.270 1.184 -2.234 -0.499 0.346 0.809 0.020

Sum of the work: 4.632 eV. Energy above the relaxed shape: 4.727 eV

N/N=C/C=C\c1ccncc1

atom x y z x0 y0 z0 Fx Fy Fz work
N1 1.307 3.041 1.754 1.298 3.340 1.792 4.567 10.029 2.793 1.532
N2 1.110 3.033 0.469 1.110 3.033 0.469 -1.263 -2.792 -2.332 0.000
C3 0.635 1.867 0.212 0.635 1.867 0.212 -0.737 -0.771 -2.419 0.000
C4 0.447 1.478 -1.169 0.447 1.478 -1.169 -0.202 -0.062 0.120 0.000
C5 -0.002 0.288 -1.610 -0.002 0.288 -1.610 0.002 0.013 -0.076 0.000
C6 -0.307 -0.897 -0.799 -0.307 -0.897 -0.799 -0.014 -0.024 0.023 0.000
C7 -1.417 -1.686 -1.108 -1.417 -1.686 -1.108 0.018 -0.013 0.020 0.000
C8 -1.693 -2.809 -0.340 -1.693 -2.809 -0.340 0.039 0.015 0.016 0.000
N9 -0.944 -3.208 0.692 -0.944 -3.208 0.692 -0.015 0.001 -0.009 0.000
C10 0.130 -2.465 0.971 0.130 -2.465 0.971 -0.015 -0.007 -0.002 0.000
C11 0.488 -1.322 0.268 0.488 -1.322 0.268 -0.009 -0.005 -0.023 0.000
H12 1.265 4.338 1.919 1.265 4.338 1.919 0.804 -4.572 0.211 0.000
H13 0.671 2.858 2.428 0.671 2.858 2.428 -3.358 -1.849 1.825 0.000
H14 0.346 1.186 1.013 0.346 1.186 1.013 0.169 0.026 -0.103 0.000
H15 0.647 2.259 -1.891 0.647 2.259 -1.891 0.011 0.011 -0.026 0.000
H16 -0.188 0.185 -2.673 -0.188 0.185 -2.673 0.011 -0.022 -0.004 0.000
H17 -2.063 -1.422 -1.933 -2.063 -1.422 -1.933 -0.014 0.004 -0.016 0.000
H18 -2.556 -3.423 -0.566 -2.556 -3.423 -0.566 -0.010 -0.004 0.000 0.000
H19 0.741 -2.807 1.796 0.741 -2.807 1.796 -0.002 0.006 -0.005 0.000
H20 1.394 -0.794 0.526 1.394 -0.794 0.526 0.017 0.013 0.006 0.000

Sum of the work: 1.532 eV. Energy above the relaxed shape: 2.014 eV